A distorted molecule, calculated positions (Å) and forces (meV/Å, ±9). Atoms in the order of the SMILES, hydrogens last

## C=C(C)/C=C/[C@@H]([SiH3])C=O

Energy above the relaxed shape: 1365 meV

| atom | x (Å) | y (Å) | z (Å) | Fx (meV/Å) | Fy (meV/Å) | Fz (meV/Å) |
| --- | --- | --- | --- | --- | --- | --- |
| C1 | 1.736 | -0.820 | 2.657 | -1963 | -452 | -2898 |
| C2 | 0.906 | -0.954 | 1.529 | 2316 | -4654 | 3478 |
| C3 | 0.537 | -2.397 | 1.031 | 2122 | 1453 | 2705 |
| C4 | 0.322 | 0.061 | 0.837 | 3865 | 6553 | 5755 |
| C5 | -0.446 | 0.040 | -0.136 | -4434 | 154 | -6111 |
| C6 | -0.997 | 1.221 | -0.871 | -544 | 1736 | 1777 |
| Si7 | 0.177 | 1.719 | -2.204 | 581 | -792 | -742 |
| C8 | -2.371 | 1.061 | -1.438 | 58 | -2560 | -294 |
| O9 | -2.884 | -0.032 | -1.687 | 607 | 1382 | 428 |
| H10 | 1.954 | 0.161 | 3.023 | 252 | 314 | 272 |
| H11 | 2.157 | -1.713 | 3.097 | -10 | 213 | 164 |
| H12 | 1.084 | -3.117 | 1.644 | -123 | 50 | -11 |
| H13 | -0.482 | -2.597 | 1.125 | -1662 | -168 | -81 |
| H14 | 0.890 | -2.503 | 0.068 | 373 | -324 | -2211 |
| H15 | 0.607 | 1.169 | 1.322 | -769 | -2633 | -1334 |
| H16 | -0.717 | -0.860 | -0.646 | -133 | -695 | 26 |
| H17 | -1.007 | 2.183 | -0.225 | -37 | -1412 | -676 |
| H18 | 0.504 | 0.535 | -3.022 | -96 | -15 | -50 |
| H19 | -0.412 | 2.728 | -3.039 | -345 | 606 | -429 |
| H20 | 1.421 | 2.191 | -1.646 | 424 | 296 | 392 |
| H21 | -2.885 | 1.959 | -1.710 | -482 | 949 | -155 |